A molecule relaxed and distorted, computed positions (Å). Atoms in the order of the SMILES, hydrogens last

**N#C[C@H]1COC1=O**

Relaxed:
10
positions
N 1.037 -0.624 -2.510
C 0.802 -0.218 -1.454
C 0.472 0.294 -0.137
C -1.015 0.502 0.187
O -0.925 -0.477 1.266
C 0.384 -0.745 0.999
O 1.112 -1.511 1.527
H 1.118 1.129 0.125
H -1.278 1.480 0.576
H -1.706 0.169 -0.579

27.4 kJ/mol higher:
10
positions
N 1.084 -0.625 -2.533
C 0.821 -0.175 -1.473
C 0.497 0.349 -0.174
C -0.989 0.543 0.205
O -0.901 -0.433 1.313
C 0.423 -0.710 1.028
O 1.066 -1.532 1.557
H 1.138 1.117 0.062
H -1.255 1.511 0.555
H -1.739 0.149 -0.574